Computed effects of one substituent (gas phase, 298.15 K, ±0.5 kcal/mol)

**Bond dissociation enthalpy**

substituent: molecule; product; bond dissociation enthalpy (kcal/mol)
vinyl: C=CCCCc1ccccc1; C=C[CH]CCc1ccccc1 + [H]; 85.9
dimethylamino: CN(C)CCCc1ccccc1; CN(C)[CH]CCc1ccccc1 + [H]; 92.5
acetamido: CC(=O)NCCCc1ccccc1; CC(=O)N[CH]CCc1ccccc1 + [H]; 94.4
methoxy: COCCCc1ccccc1; CO[CH]CCc1ccccc1 + [H]; 95.4
cyclopropyl: c1ccc(CCCC2CC2)cc1; [CH](CCc1ccccc1)C1CC1 + [H]; 96.5
nitro: O=[N+]([O-])CCCc1ccccc1; O=[N+]([O-])[CH]CCc1ccccc1 + [H]; 97.0
chloromethyl: ClCCCCc1ccccc1; ClC[CH]CCc1ccccc1 + [H]; 98.5
isopropyl: CC(C)CCCc1ccccc1; CC(C)[CH]CCc1ccccc1 + [H]; 99.2
bromo: BrCCCc1ccccc1; Br[CH]CCc1ccccc1 + [H]; 99.2
tert-butyl: CC(C)(C)CCCc1ccccc1; CC(C)(C)[CH]CCc1ccccc1 + [H]; 99.2
methylsulfonyl: CS(=O)(=O)CCCc1ccccc1; CS(=O)(=O)[CH]CCc1ccccc1 + [H]; 99.4
H: CCCc1ccccc1; [CH2]CCc1ccccc1 + [H]; 101.5

substituent: molecule; product; bond dissociation enthalpy (kcal/mol)
dimethylamino: CN(C)c1nccc(Br)n1; CN(C)c1n[c]cc(Br)n1 + [H]; 106.2
aminomethyl: NCc1nccc(Br)n1; NCc1n[c]cc(Br)n1 + [H]; 106.9
methyl: Cc1nccc(Br)n1; Cc1n[c]cc(Br)n1 + [H]; 106.9
ethyl: CCc1nccc(Br)n1; CCc1n[c]cc(Br)n1 + [H]; 106.9
methoxy: COc1nccc(Br)n1; COc1n[c]cc(Br)n1 + [H]; 107.0
benzyl: Brc1ccnc(Cc2ccccc2)n1; Brc1c[c]nc(Cc2ccccc2)n1 + [H]; 107.1
methoxycarbonyl: COC(=O)c1nccc(Br)n1; COC(=O)c1n[c]cc(Br)n1 + [H]; 107.4
H: Brc1ccncn1; Brc1c[c]ncn1 + [H]; 107.4
ethynyl: C#Cc1nccc(Br)n1; C#Cc1n[c]cc(Br)n1 + [H]; 107.5
acetamido: CC(=O)Nc1nccc(Br)n1; CC(=O)Nc1n[c]cc(Br)n1 + [H]; 107.5
hydroxy: Oc1nccc(Br)n1; Oc1n[c]cc(Br)n1 + [H]; 107.7
hydroxymethyl: OCc1nccc(Br)n1; OCc1n[c]cc(Br)n1 + [H]; 107.7

**Loss of hydrogen from the alcohol**

substituent: molecule; product; reaction enthalpy (kcal/mol)
acetyl: CC(=O)COC(=O)C(O)N(C)C; CC(=O)COC(=O)C(=O)N(C)C + [H][H]; 5.3
acetoxy: CC(=O)OCOC(=O)C(O)N(C)C; CC(=O)OCOC(=O)C(=O)N(C)C + [H][H]; 5.4
benzyl: CN(C)C(O)C(=O)OCCc1ccccc1; CN(C)C(=O)C(=O)OCCc1ccccc1 + [H][H]; 5.8
carboxy: CN(C)C(O)C(=O)OCC(=O)O; CN(C)C(=O)C(=O)OCC(=O)O + [H][H]; 5.8
chloro: CN(C)C(O)C(=O)OCCl; CN(C)C(=O)C(=O)OCCl + [H][H]; 6.8
fluoro: CN(C)C(O)C(=O)OCF; CN(C)C(=O)C(=O)OCF + [H][H]; 6.9
ethynyl: C#CCOC(=O)C(O)N(C)C; C#CCOC(=O)C(=O)N(C)C + [H][H]; 7.0
methoxy: COCOC(=O)C(O)N(C)C; COCOC(=O)C(=O)N(C)C + [H][H]; 7.0
isopropyl: CC(C)COC(=O)C(O)N(C)C; CC(C)COC(=O)C(=O)N(C)C + [H][H]; 7.2
amino: CN(C)C(O)C(=O)OCN; CN(C)C(=O)C(=O)OCN + [H][H]; 7.3
cyclopropyl: CN(C)C(O)C(=O)OCC1CC1; CN(C)C(=O)C(=O)OCC1CC1 + [H][H]; 7.4
vinyl: C=CCOC(=O)C(O)N(C)C; C=CCOC(=O)C(=O)N(C)C + [H][H]; 7.9